## Computed conformers (gas phase, atoms numbered as in the SMILES, hydrogens last, ±0.004 eV)

### C=C/C=C(\C(=O)c1ccc(C)cc1)C(F)(F)F

conformer: shape | energy above the lowest (eV)
1: C1-C2-C3-C4 -180°; C3-C4-C5-O6 116°; C4-C5-C7-C8 168°; C3-C4-C14-F15 -107° | 0.000
2: C1-C2-C3-C4 -178°; C3-C4-C5-O6 -60°; C4-C5-C7-C8 -23°; C3-C4-C14-F15 22° | 0.025
3: C1-C2-C3-C4 -178°; C3-C4-C5-O6 -62°; C4-C5-C7-C8 161°; C3-C4-C14-F15 139° | 0.026
4: C1-C2-C3-C4 -179°; C3-C4-C5-O6 -55°; C4-C5-C7-C8 -24°; C3-C4-C14-F15 148° | 0.026

### Cc1cccc(C(=O)NCCl)c1

1: C5-C6-C7-O8 153°; C6-C7-N9-C10 171°; C7-N9-C10-Cl11 -94° | 0.000
2: C5-C6-C7-O8 153°; C6-C7-N9-C10 171°; C7-N9-C10-Cl11 -96° | 0.002
3: C5-C6-C7-O8 -25°; C6-C7-N9-C10 170°; C7-N9-C10-Cl11 -92° | 0.007
4: C5-C6-C7-O8 -42°; C6-C7-N9-C10 -11°; C7-N9-C10-Cl11 106° | 0.132
5: C5-C6-C7-O8 43°; C6-C7-N9-C10 35°; C7-N9-C10-Cl11 71° | 0.145

### Cc1cc(CN)n[nH]1

1: C3-C4-C5-N6 173°; C4-C5-N6-H15 -58° | 0.000
2: C3-C4-C5-N6 46°; C4-C5-N6-H15 64° | 0.005
3: C3-C4-C5-N6 63°; C4-C5-N6-H15 -173° | 0.075

### C=CO[C@@H](/C=C/Oc1ccccc1)CC#N

1: C1-C2-O3-C4 -1°; C2-O3-C4-C5 161°; O3-C4-C5-C6 -136°; C5-C6-O7-C8 148°; C6-O7-C8-C9 -29° | 0.000
2: C1-C2-O3-C4 -7°; C2-O3-C4-C5 80°; O3-C4-C5-C6 8°; C5-C6-O7-C8 151°; C6-O7-C8-C9 -27° | 0.021
3: C1-C2-O3-C4 4°; C2-O3-C4-C5 79°; O3-C4-C5-C6 -122°; C5-C6-O7-C8 -148°; C6-O7-C8-C9 31° | 0.047
4: C1-C2-O3-C4 -5°; C2-O3-C4-C5 77°; O3-C4-C5-C6 15°; C5-C6-O7-C8 150°; C6-O7-C8-C9 153° | 0.050
5: C1-C2-O3-C4 0°; C2-O3-C4-C5 159°; O3-C4-C5-C6 2°; C5-C6-O7-C8 154°; C6-O7-C8-C9 -29° | 0.057

### O=Cc1ccc2cccc(C=O)c2c1

1: O1-C2-C3-C4 0°; C9-C10-C11-O12 -180° | 0.000
2: O1-C2-C3-C4 -180°; C9-C10-C11-O12 -179° | 0.092
3: O1-C2-C3-C4 -179°; C9-C10-C11-O12 0° | 0.129

### CN(C)c1cccc(NC(=O)CCO)c1

1: C1-N2-C4-C5 -165°; C7-C8-N9-C10 174°; C8-N9-C10-O11 3°; N9-C10-C12-C13 -173°; C10-C12-C13-O14 -64°; hydrogen bond O14-H···O11 2.09 Å | 0.000
2: C1-N2-C4-C5 19°; C7-C8-N9-C10 -6°; C8-N9-C10-O11 3°; N9-C10-C12-C13 -168°; C10-C12-C13-O14 -65°; hydrogen bond O14-H···O11 2.07 Å | 0.042
3: C1-N2-C4-C5 -164°; C7-C8-N9-C10 179°; C8-N9-C10-O11 0°; N9-C10-C12-C13 -35°; C10-C12-C13-O14 68°; hydrogen bond N9-H···O14 1.98 Å | 0.062
4: C1-N2-C4-C5 -165°; C7-C8-N9-C10 1°; C8-N9-C10-O11 -1°; N9-C10-C12-C13 -44°; C10-C12-C13-O14 73°; hydrogen bond N9-H···O14 1.99 Å | 0.093